Geometry and vibrations of CCO[C@@H]1C[C@@](O)(C=O)[C@H](Oc2ncc(NC)c(C(=O)O)n2)S1, C13H17N3O6S, computed (gas phase, Å, at the energy minimum)

Frequencies (harmonic, cm-1): 14, 21, 36, 53, 66, 76, 83, 91, 102, 106, 126, 166, 178, 185, 194, 206, 230, 233, 254, 280, 291, 310, 332, 353, 375, 386, 398, 406, 422, 454, 469, 503, 522, 560, 590, 597, 622, 638, 688, 713, 752, 767, 773, 779, 799, 818, 824, 826, 844, 880, 893, 925, 964, 975, 1008, 1044, 1051, 1084, 1097, 1108, 1142, 1144, 1151, 1162, 1175, 1185, 1195, 1215, 1246, 1271, 1298, 1313, 1318, 1331, 1334, 1357, 1381, 1391, 1403, 1405, 1418, 1438, 1442, 1454, 1463, 1468, 1486, 1493, 1500, 1507, 1522, 1527, 1540, 1612, 1653, 1782, 1803, 2949, 3012, 3046, 3048, 3048, 3058, 3068, 3093, 3104, 3119, 3128, 3135, 3152, 3195, 3590, 3600, 3758
Zero-point energy: 8.441 eV
Entropy at 298.15 K (vibrations below 60 cm^-1 counted as 60): 669.3 J/(mol K)
Rotational constants (GHz): 0.402, 0.120, 0.115

40
C13H17N3O6S
C -0.424 -4.961 2.109
C -0.879 -3.865 1.178
O -2.048 -3.287 1.755
C -2.529 -2.098 1.212
C -2.975 -2.130 -0.262
C -1.909 -1.551 -1.175
O -0.936 -2.508 -1.450
C -2.496 -1.030 -2.477
O -2.000 -1.276 -3.546
C -1.327 -0.320 -0.432
O -0.027 -0.122 -0.947
C 0.597 1.019 -0.591
N -0.015 1.869 0.222
C 0.652 2.967 0.560
C 1.951 3.251 0.095
N 2.636 4.360 0.466
C 2.046 5.400 1.269
C 2.470 2.279 -0.780
C 3.814 2.414 -1.415
O 4.541 3.362 -1.231
O 4.148 1.404 -2.210
N 1.799 1.173 -1.114
S -1.386 -0.667 1.353
H -1.209 -5.705 2.237
H 0.456 -5.455 1.699
H -0.172 -4.553 3.086
H -0.112 -3.097 1.061
H -1.109 -4.257 0.187
H -3.383 -1.863 1.841
H -3.877 -1.519 -0.341
H -3.223 -3.147 -0.563
H -0.536 -2.267 -2.295
H -3.383 -0.380 -2.385
H -1.920 0.577 -0.615
H 0.142 3.650 1.225
H 3.522 4.501 0.009
H 1.773 5.033 2.260
H 1.154 5.824 0.801
H 2.776 6.193 1.393
H 3.399 0.781 -2.190